**Dissociation curves, calculated (gas phase, molecules kept rigid in the shapes that they have in contact, zero with the same shapes far apart, machine-learned potential, ±0.004 eV)**

**N/N=C/CCl and O, N···H**

| distance (Å) | energy (eV) |
| --- | --- |
| 1.66 | -0.073 |
| 1.86 | -0.251 |
| 2.06 | -0.289 |
| 2.26 | -0.269 |
| 2.46 | -0.230 |
| 2.76 | -0.168 |
| 3.06 | -0.119 |
| 3.56 | -0.068 |
| 4.06 | -0.040 |
| 5.06 | -0.016 |
| 6.06 | -0.008 |
| 8.06 | -0.003 |

**CP(C)CCN and N, N···H**

| distance (Å) | energy (eV) |
| --- | --- |
| 1.86 | -0.110 |
| 2.06 | -0.196 |
| 2.26 | -0.216 |
| 2.46 | -0.205 |
| 2.66 | -0.183 |
| 2.96 | -0.145 |
| 3.26 | -0.112 |
| 3.76 | -0.071 |
| 4.26 | -0.045 |
| 5.26 | -0.020 |
| 6.26 | -0.009 |
| 8.26 | -0.003 |

**[F-] and N#Cc1ccccc1, F···H**

| distance (Å) | energy (eV) |
| --- | --- |
| 1.17 | -0.608 |
| 1.37 | -1.030 |
| 1.57 | -1.119 |
| 1.77 | -1.071 |
| 1.97 | -0.972 |
| 2.27 | -0.811 |
| 2.57 | -0.672 |
| 3.07 | -0.500 |
| 3.57 | -0.386 |
| 4.57 | -0.249 |
| 5.57 | -0.173 |
| 7.57 | -0.101 |

**SCC1CCC1 and CC(C)=O, S···C**

| distance (Å) | energy (eV) |
| --- | --- |
| 3.11 | -0.131 |
| 3.31 | -0.209 |
| 3.51 | -0.227 |
| 3.71 | -0.216 |
| 3.91 | -0.193 |
| 4.21 | -0.153 |
| 4.51 | -0.118 |
| 5.01 | -0.076 |
| 5.51 | -0.050 |
| 6.51 | -0.023 |
| 7.51 | -0.013 |
| 9.51 | -0.005 |

**COC(C)(C)O and O, O···H**

| distance (Å) | energy (eV) |
| --- | --- |
| 1.51 | -0.114 |
| 1.71 | -0.329 |
| 1.91 | -0.376 |
| 2.11 | -0.350 |
| 2.31 | -0.299 |
| 2.61 | -0.218 |
| 2.91 | -0.151 |
| 3.41 | -0.079 |
| 3.91 | -0.041 |
| 4.91 | -0.013 |
| 5.91 | -0.005 |
| 7.91 | -0.001 |

**C=CC1C=C1 and CF, C···C**

| distance (Å) | energy (eV) |
| --- | --- |
| 3.07 | -0.055 |
| 3.27 | -0.114 |
| 3.47 | -0.127 |
| 3.67 | -0.120 |
| 3.87 | -0.105 |
| 4.17 | -0.082 |
| 4.47 | -0.063 |
| 4.97 | -0.040 |
| 5.47 | -0.025 |
| 6.47 | -0.011 |
| 7.47 | -0.006 |
| 9.47 | -0.002 |